Computed bond dissociation enthalpies (isolated molecules, 298.15 K, ±0.6 kcal/mol):

**C=CCC(=O)c1cccc(C(C)(C)C)c1**

bond: radicals formed | bond dissociation enthalpy (kcal/mol)
- C-H: C=CCC(=O)c1c[c]cc(C(C)(C)C)c1 + [H] (hydrogen atom) | 112.6
- C-H: C=CCC(=O)c1[c]ccc(C(C)(C)C)c1 + [H] (hydrogen atom) | 112.0
- C-H: C=CCC(=O)c1cc[c]c(C(C)(C)C)c1 + [H] (hydrogen atom) | 111.6
- C-H: [CH]=CCC(=O)c1cccc(C(C)(C)C)c1 + [H] (hydrogen atom) | 111.0
- C-H: C=CCC(=O)c1[c]c(C(C)(C)C)ccc1 + [H] (hydrogen atom) | 110.3
- C-H: C=[C]CC(=O)c1cccc(C(C)(C)C)c1 + [H] (hydrogen atom) | 107.8
- C-H: [CH2]C(C)(C)c1cccc(C(=O)CC=C)c1 + [H] (hydrogen atom) | 102.0
- C-C: C=CCC(=O)c1c[c]ccc1 + C[C](C)C (tert-butyl radical) | 98.8
- C-C: C=CC[C]=O + CC(C)(C)c1c[c]ccc1 | 97.9
- C-C: [CH]=C (vinyl radical) + [CH2]C(=O)c1cccc(C(C)(C)C)c1 | 94.7
- C-H: C=C[CH]C(=O)c1cccc(C(C)(C)C)c1 + [H] (hydrogen atom) | 80.7
- C-C: C=CCC(=O)c1cccc([C](C)C)c1 + [CH3] (methyl radical) | 76.2
- C-C: [CH2]C=C (allyl radical) + CC(C)(C)c1cccc([C]=O)c1 | 68.9

**CC(=O)n1ccnc1C(=O)F**

- C-H: CC(=O)n1[c]cnc1C(=O)F + [H] (hydrogen atom) | 121.3
- C-F: CC(=O)n1ccnc1[C]=O + [F] (fluorine atom) | 119.5
- C-H: CC(=O)n1c[c]nc1C(=O)F + [H] (hydrogen atom) | 118.3
- C-C: CC(=O)n1[c]ncc1 + O=[C]F | 104.9
- C-H: [CH2]C(=O)n1ccnc1C(=O)F + [H] (hydrogen atom) | 96.9
- C-C: [CH3] (methyl radical) + O=[C]n1ccnc1C(=O)F | 89.7
- C-N: C[C]=O (acetyl radical) + O=C(F)C1=NC=C[N]1 | 81.7

**N#Cc1ccc(C2CC2Cc2ccccc2)cc1**

- C-C: [C]#N + [c]1ccc(C2CC2Cc2ccccc2)cc1 | 134.9
- C-C: N#Cc1cc[c]cc1 + [CH]1CC1Cc1ccccc1 | 114.3
- C-H: N#Cc1[c]cc(C2CC2Cc2ccccc2)cc1 + [H] (hydrogen atom) | 114.3
- C-H: N#Cc1ccc(C2CC2Cc2cc[c]cc2)cc1 + [H] (hydrogen atom) | 113.0
- C-H: N#Cc1c[c]c(C2CC2Cc2ccccc2)cc1 + [H] (hydrogen atom) | 112.7
- C-H: N#Cc1ccc(C2CC2Cc2c[c]ccc2)cc1 + [H] (hydrogen atom) | 112.5
- C-H: N#Cc1ccc(C2CC2Cc2[c]cccc2)cc1 + [H] (hydrogen atom) | 112.2
- C-H: N#Cc1ccc(C2[CH]C2Cc2ccccc2)cc1 + [H] (hydrogen atom) | 108.2
- C-H: N#Cc1ccc(C2C[C]2Cc2ccccc2)cc1 + [H] (hydrogen atom) | 105.5
- C-C: [CH2]C1CC1c1ccc(C#N)cc1 + [c]1ccccc1 (phenyl radical) | 99.8
- C-H: N#Cc1ccc([C]2CC2Cc2ccccc2)cc1 + [H] (hydrogen atom) | 95.8
- C-H: N#Cc1ccc(C2CC2[CH]c2ccccc2)cc1 + [H] (hydrogen atom) | 87.2
- C-C: N#Cc1ccc(C2[CH]C2)cc1 + [CH2]c1ccccc1 (benzyl radical) | 86.6